## Conformers of C[C@H](CC=O)[C@@H](N)CC(=O)c1nnco1, calculated (isolated molecules, atoms numbered as in the SMILES, hydrogens last, from a machine-learned potential, ±0.004 eV)

| conformer | shape | energy above the lowest (eV) |
| --- | --- | --- |
| 1 | C1-C2-C3-C4 71°; C2-C3-C4-O5 8°; C1-C2-C6-N7 -175°; C2-C6-N7-H24 -64°; C2-C6-C8-C9 -178° | 0.000 |
| 2 | C1-C2-C3-C4 176°; C2-C3-C4-O5 125°; C1-C2-C6-N7 -70°; C2-C6-N7-H24 -60°; C2-C6-C8-C9 64° | 0.013 |
| 3 | C1-C2-C3-C4 66°; C2-C3-C4-O5 -125°; C1-C2-C6-N7 -64°; C2-C6-N7-H24 -53°; C2-C6-C8-C9 172° | 0.015 |
| 4 | C1-C2-C3-C4 159°; C2-C3-C4-O5 131°; C1-C2-C6-N7 177°; C2-C6-N7-H24 -65°; C2-C6-C8-C9 -178° | 0.017 |
| 5 | C1-C2-C3-C4 72°; C2-C3-C4-O5 6°; C1-C2-C6-N7 66°; C2-C6-N7-H24 173°; C2-C6-C8-C9 133°; hydrogen bond N7-H···N12 2.22 Å | 0.040 |